Enthalpies of homolysis of O=C(O)CNC1CCC1 (computed, gas phase, 298.15 K, some bonds left out, machine-learned potential, ±2 kJ/mol)

| bond | radicals formed | enthalpy of homolysis (kJ/mol) |
| --- | --- | --- |
| C-O | O=[C]CNC1CCC1 + hydroxyl radical ([OH]) | 455 |
| C-H | O=C(O)CNC1[CH]CC1 + hydrogen atom ([H]) | 422 |
| C-H | O=C(O)CNC1C[CH]C1 + hydrogen atom ([H]) | 421 |
| N-H | O=C(O)C[N]C1CCC1 + hydrogen atom ([H]) | 396 |
| C-H | O=C(O)CN[C]1CCC1 + hydrogen atom ([H]) | 392 |
| C-N | [NH]CC(=O)O + [CH]1CCC1 | 360 |
| C-C | O=[C]O + [CH2]NC1CCC1 | 357 |
| C-H | O=C(O)[CH]NC1CCC1 + hydrogen atom ([H]) | 333 |
| C-N | [CH2]C(=O)O + [NH]C1CCC1 | 330 |